Conformers (computed, gas phase, atoms numbered as in the SMILES, hydrogens last, machine-learned potential, ±0.1 kcal/mol)

CC(C)CSC(C)(C)c1csnn1

conformer	shape	energy above the lowest (kcal/mol)
1	C1-C2-C4-S5 -170°; C2-C4-S5-C6 -162°; C4-S5-C6-C7 -174°; S5-C6-C9-C10 18°	0.00
2	C1-C2-C4-S5 -176°; C2-C4-S5-C6 67°; C4-S5-C6-C7 48°; S5-C6-C9-C10 -49°	0.23
3	C1-C2-C4-S5 68°; C2-C4-S5-C6 -161°; C4-S5-C6-C7 -175°; S5-C6-C9-C10 20°	0.37
4	C1-C2-C4-S5 -168°; C2-C4-S5-C6 -174°; C4-S5-C6-C7 73°; S5-C6-C9-C10 112°	1.15
5	C1-C2-C4-S5 -58°; C2-C4-S5-C6 -70°; C4-S5-C6-C7 90°; S5-C6-C9-C10 116°	1.28

N=C(CC(=O)O)CC1CC1

conformer	shape	energy above the lowest (kcal/mol)
1	N1-C2-C3-C4 -111°; C2-C3-C4-O5 -1°; C3-C4-O6-H14 -179°; N1-C2-C7-C8 -2°; C2-C7-C8-C9 149°	0.00
2	N1-C2-C3-C4 -110°; C2-C3-C4-O5 -2°; C3-C4-O6-H14 -179°; N1-C2-C7-C8 7°; C2-C7-C8-C9 -81°	0.22
3	N1-C2-C3-C4 119°; C2-C3-C4-O5 -2°; C3-C4-O6-H14 179°; N1-C2-C7-C8 128°; C2-C7-C8-C9 161°	0.38
4	N1-C2-C3-C4 0°; C2-C3-C4-O5 180°; C3-C4-O6-H14 0°; N1-C2-C7-C8 -65°; C2-C7-C8-C9 159°; hydrogen bond O6-H···N1 1.71 Å	0.44
5	N1-C2-C3-C4 112°; C2-C3-C4-O5 83°; C3-C4-O6-H14 177°; N1-C2-C7-C8 114°; C2-C7-C8-C9 89°	1.37

Clc1ncncc1/C=C/[C@@H]1CC[C@@H]2CC[C@@H]3SCCC[C@@]23C1

conformer	shape	energy above the lowest (kcal/mol)
1	C6-C7-C8-C9 34°; C8-C9-C10-C11 -115°; C9 on C10 equatorial; C14 on C13 axial; C20 on C21 axial; C16 on C21 equatorial; C15 on C16 equatorial; C22 on C21 axial; C13 on C21 equatorial	0.00
2	C6-C7-C8-C9 36°; C8-C9-C10-C11 126°; C9 on C10 equatorial; C14 on C13 axial; C20 on C21 axial; C16 on C21 equatorial; C15 on C16 equatorial; C22 on C21 axial; C13 on C21 equatorial	0.28
3	C6-C7-C8-C9 158°; C8-C9-C10-C11 -122°; C9 on C10 equatorial; C14 on C13 axial; C20 on C21 axial; C16 on C21 equatorial; C15 on C16 equatorial; C22 on C21 axial; C13 on C21 equatorial	1.86
4	C6-C7-C8-C9 157°; C8-C9-C10-C11 123°; C9 on C10 equatorial; C14 on C13 axial; C20 on C21 axial; C16 on C21 equatorial; C15 on C16 equatorial; C22 on C21 axial; C13 on C21 equatorial	2.18
5	C6-C7-C8-C9 29°; C8-C9-C10-C11 -122°	4.48

Clc1ncncc1/C=C/[C@@H]1CC[C@@H]2CC[C@H]3SCCC[C@]23C1

conformer	shape	energy above the lowest (kcal/mol)
1	C6-C7-C8-C9 39°; C8-C9-C10-C11 3°; C9 on C10 axial; C14 on C13 equatorial; C20 on C21 axial; C16 on C21 equatorial; C15 on C16 equatorial; C22 on C21 axial; C13 on C21 equatorial	0.00
2	C6-C7-C8-C9 31°; C8-C9-C10-C11 -119°	0.11
3	C6-C7-C8-C9 -31°; C8-C9-C10-C11 -168°; C9 on C10 axial; C14 on C13 equatorial; C20 on C21 axial; C16 on C21 equatorial; C15 on C16 equatorial; C22 on C21 axial; C13 on C21 equatorial	0.39
4	C6-C7-C8-C9 32°; C8-C9-C10-C11 -163°; C9 on C10 axial; C14 on C13 equatorial; C20 on C21 axial; C16 on C21 equatorial; C15 on C16 equatorial; C22 on C21 axial; C13 on C21 equatorial	0.63
5	C6-C7-C8-C9 -32°; C8-C9-C10-C11 136°	1.00